Geometry and vibrations (computed, isolated molecules, Å, at the energy minimum):

NCCC#CCF, C5H8FN:

15
C5H8FN
C -0.3714 -0.9675 -1.1784
C -0.6769 -0.1335 -0.3618
F 0.9159 -2.8513 -1.7062
C -0.0456 -1.9724 -2.1820
H 0.9115 0.2594 2.5439
H 0.3514 -1.5063 -3.0820
H 0.7660 2.1014 0.2812
H 0.0193 2.3589 1.8473
C 0.3017 1.5927 1.1255
N 1.2977 0.7298 1.7357
H -0.9274 -2.5563 -2.4401
H -1.4844 0.4279 1.4858
H -1.6591 1.6220 0.2093
C -0.9732 0.8888 0.6383
H 1.5743 0.0064 1.0835

Harmonic vibrations (cm^-1): 7, 65, 128, 153, 250, 307, 337, 376, 480, 573, 741, 854, 868, 924, 1016, 1037, 1047, 1123, 1167, 1182, 1256, 1275, 1356, 1392, 1401, 1411, 1477, 1500, 1510, 1669, 2315, 3038, 3055, 3069, 3082, 3106, 3117, 3496, 3581
Zero-point energy: 78.3 kcal/mol
Entropy at 298.15 K (vibrations below 60 cm^-1 counted as 60): 378.5 J/(mol K)
Rotational constants (GHz): 5.387, 1.106, 0.958

NCCC#CCO, C5H9NO:

16
C5H9NO
C -0.5681 0.3733 1.5271
H 1.0728 -1.3706 0.3645
H 1.9159 -1.8379 1.6719
N 1.0254 -1.4662 1.3717
H 1.5563 0.5848 1.7250
C -0.5995 0.7905 -2.5844
H 0.1865 1.4664 -2.9138
H 0.7793 -0.2765 3.0558
H -0.9374 -1.1000 -2.8534
H -1.3432 -0.3305 1.8319
C -0.5927 0.6839 -1.1238
H -1.5548 1.2075 -2.9124
C 0.7907 -0.1588 1.9725
O -0.3402 -0.4485 -3.2264
H -0.7700 1.3265 2.0171
C -0.6209 0.5560 0.0767

Harmonic vibrations (cm^-1): 31, 67, 127, 156, 253, 270, 307, 344, 393, 494, 573, 734, 858, 884, 923, 994, 1054, 1077, 1116, 1159, 1180, 1226, 1243, 1343, 1359, 1366, 1425, 1430, 1473, 1511, 1520, 1659, 2306, 2995, 3031, 3051, 3084, 3099, 3107, 3499, 3588, 3840
Zero-point energy: 86.0 kcal/mol
Entropy at 298.15 K (vibrations below 60 cm^-1 counted as 60): 383.6 J/(mol K)
Rotational constants (GHz): 5.376, 1.154, 0.997

O=C(O)CC#CCC(F)(F)F, C6H5F3O2:

16
C6H5F3O2
H -1.5662 1.9173 -0.9593
O -3.4237 0.5847 -2.1228
F 3.6773 -0.9378 2.0092
F 3.0411 -1.1270 -0.0405
C -1.3061 0.8777 -1.1623
H 1.2222 -1.6044 1.7768
C 2.8420 -0.4440 1.0875
C -0.3435 0.3800 -0.1918
H 1.3528 -0.0079 2.5138
H -4.2220 0.0430 -2.0949
C 0.4560 -0.0340 0.6056
C 1.4145 -0.5521 1.5726
O -2.8664 -0.8587 -0.4984
C -2.5914 0.0809 -1.1884
H -0.8853 0.8605 -2.1685
F 3.1989 0.8216 0.8614

Harmonic vibrations (cm^-1): 8, 34, 49, 71, 100, 209, 284, 315, 353, 362, 425, 474, 517, 541, 550, 640, 649, 680, 838, 858, 890, 932, 958, 1150, 1156, 1175, 1195, 1238, 1295, 1314, 1321, 1401, 1419, 1456, 1471, 1836, 2345, 3061, 3075, 3100, 3126, 3778
Zero-point energy: 66.7 kcal/mol
Entropy at 298.15 K (vibrations below 60 cm^-1 counted as 60): 443.0 J/(mol K)
Rotational constants (GHz): 3.396, 0.358, 0.348

O=C(O)CC#CCO, C5H6O3:

14
C5H6O3
C 1.5916 0.2020 1.4878
H 1.8704 1.4591 -0.1913
O -2.7830 -1.4350 -1.0154
H 2.8323 0.2565 2.8815
H -2.2997 -0.2349 -2.5569
C 0.1913 0.2370 -0.5530
H -2.6034 -1.4962 -0.0747
C 1.5226 0.4426 -0.0038
O 0.6927 -0.1421 2.2012
H 2.2493 -0.2196 -0.4763
O 2.8450 0.4291 1.9319
H -2.9211 0.6323 -1.1553
C -0.9115 0.0612 -1.0052
C -2.2767 -0.1920 -1.4703

Harmonic vibrations (cm^-1): 16, 40, 69, 144, 216, 298, 318, 368, 412, 516, 563, 647, 650, 809, 880, 958, 999, 1062, 1156, 1172, 1230, 1238, 1314, 1359, 1412, 1430, 1456, 1511, 1834, 2328, 3032, 3059, 3099, 3108, 3777, 3837
Zero-point energy: 66.2 kcal/mol
Entropy at 298.15 K (vibrations below 60 cm^-1 counted as 60): 395.1 J/(mol K)
Rotational constants (GHz): 5.917, 0.805, 0.729